# Calculated enthalpies of homolysis (isolated molecules, 298.15 K, from a machine-learned potential, ±0.5 kcal/mol)

## CC(=O)NCOP(=O)(O)O

bond: radicals formed | enthalpy of homolysis (kcal/mol)
- C-C: [CH3] (methyl radical) + O=[C]NCOP(=O)(O)O | 92.6
- C-O: [CH2]NC(C)=O + [O]P(=O)(O)O | 93.8
- C-H: CC(=O)N[CH]OP(=O)(O)O + [H] (hydrogen atom) | 98.4
- C-H: [CH2]C(=O)NCOP(=O)(O)O + [H] (hydrogen atom) | 99.0
- C-N: C[C]=O (acetyl radical) + [NH]COP(=O)(O)O | 100.1
- C-N: CC([NH])=O + [CH2]OP(=O)(O)O | 103.3
- N-H: CC(=O)[N]COP(=O)(O)O + [H] (hydrogen atom) | 110.5
- O-H: CC(=O)NCOP([O])(=O)O + [H] (hydrogen atom) | 115.5
- O-P: CC(=O)NC[O] + O=[P](O)O | 117.1
- O-P: CC(=O)NCO[P](=O)O + [OH] (hydroxyl radical) | 124.9

## Oc1cccc(O)c1

- O-H: [O]c1cccc(O)c1 + [H] (hydrogen atom) | 87.1
- C-O: [OH] (hydroxyl radical) + Oc1c[c]ccc1 | 111.6
- C-H: Oc1c[c]cc(O)c1 + [H] (hydrogen atom) | 112.8
- C-H: Oc1[c]ccc(O)c1 + [H] (hydrogen atom) | 114.4
- C-H: Oc1[c]c(O)ccc1 + [H] (hydrogen atom) | 114.8

## C=CC(SC=C[SiH3])P(C)C

- C-S: C=C[CH]P(C)C + [SiH3]C=C[S] | 54.0
- C-P: C=C[CH]SC=C[SiH3] + C[P]C | 55.4
- C-P: C=CC([P]C)SC=C[SiH3] + [CH3] (methyl radical) | 74.9
- C-H: C=C[C](SC=C[SiH3])P(C)C + [H] (hydrogen atom) | 81.4
- C-S: C=CC([S])P(C)C + [CH]=C[SiH3] | 83.8
- Si-H: C=CC(SC=C[SiH2])P(C)C + [H] (hydrogen atom) | 90.4
- C-C: [CH]=C (vinyl radical) + CP(C)[CH]SC=C[SiH3] | 91.1
- C-H: [CH2]P(C)C(C=C)SC=C[SiH3] + [H] (hydrogen atom) | 97.7
- C-Si: [CH]=CSC(C=C)P(C)C + [SiH3] | 99.1
- C-H: C=CC(S[C]=C[SiH3])P(C)C + [H] (hydrogen atom) | 102.1
- C-H: C=CC(SC=[C][SiH3])P(C)C + [H] (hydrogen atom) | 103.7
- C-H: C=[C]C(SC=C[SiH3])P(C)C + [H] (hydrogen atom) | 107.7
- C-H: [CH]=CC(SC=C[SiH3])P(C)C + [H] (hydrogen atom) | 111.8

## OCN1CCN=N1

- C-N: [CH2]O + C1CN=N[N]1 | 80.6
- C-H: OCN1C[CH]N=N1 + [H] (hydrogen atom) | 82.5
- C-O: [OH] (hydroxyl radical) + [CH2]N1CCN=N1 | 91.9
- C-H: OCN1[CH]CN=N1 + [H] (hydrogen atom) | 92.0
- C-H: O[CH]N1CCN=N1 + [H] (hydrogen atom) | 94.7
- O-H: [O]CN1CCN=N1 + [H] (hydrogen atom) | 107.1

## CC(C)(C)C1CC(C(N)=O)OC1=O

- C-C: C[C](C)C (tert-butyl radical) + NC(=O)C1C[CH]C(=O)O1 | 81.4
- C-C: CC(C)(C)C1C[CH]OC1=O + N[C]=O | 86.8
- C-C: [CH3] (methyl radical) + C[C](C)C1CC(C(N)=O)OC1=O | 87.0
- C-H: CC(C)(C)C1C[C](C(N)=O)OC1=O + [H] (hydrogen atom) | 90.3
- C-H: CC(C)(C)[C]1CC(C(N)=O)OC1=O + [H] (hydrogen atom) | 91.2
- C-H: CC(C)(C)C1[CH]C(C(N)=O)OC1=O + [H] (hydrogen atom) | 98.6
- C-H: [CH2]C(C)(C)C1CC(C(N)=O)OC1=O + [H] (hydrogen atom) | 102.1
- C-N: CC(C)(C)C1CC([C]=O)OC1=O + [NH2] (amino radical) | 103.2
- N-H: CC(C)(C)C1CC(C([NH])=O)OC1=O + [H] (hydrogen atom) | 116.2

## COP(OC)OC[SiH3]

- C-O: COP([O])OC + [CH2][SiH3] | 51.9
- C-O: [CH3] (methyl radical) + COP([O])OC[SiH3] | 57.7
- C-Si: [CH2]OP(OC)OC + [SiH3] | 80.3
- O-P: CO[P]OC + [O]C[SiH3] | 88.2
- C-H: COP(OC)O[CH][SiH3] + [H] (hydrogen atom) | 91.4
- Si-H: COP(OC)OC[SiH2] + [H] (hydrogen atom) | 92.9
- O-P: C[O] (methoxy radical) + CO[P]OC[SiH3] | 95.2
- C-H: [CH2]OP(OC)OC[SiH3] + [H] (hydrogen atom) | 97.7

## CC(=O)Oc1ccc[nH]1

- C-O: C[C]=O (acetyl radical) + [O]c1ccc[nH]1 | 58.5
- N-H: CC(=O)OC1=CC=C[N]1 + [H] (hydrogen atom) | 88.7
- C-C: [CH3] (methyl radical) + O=[C]Oc1ccc[nH]1 | 95.7
- C-H: [CH2]C(=O)Oc1ccc[nH]1 + [H] (hydrogen atom) | 97.8
- C-O: CC([O])=O + [c]1ccc[nH]1 | 106.1
- C-H: CC(=O)Oc1c[c]c[nH]1 + [H] (hydrogen atom) | 119.5
- C-H: CC(=O)Oc1cc[c][nH]1 + [H] (hydrogen atom) | 120.1
- C-H: CC(=O)Oc1[c]cc[nH]1 + [H] (hydrogen atom) | 120.7